Electron affinities of radicals, computed (gas phase, 298.15 K, ±1.8 kJ/mol)

radical: anion | electron affinity (kJ/mol)
N[CH]C(=O)C1CC1: N[CH-]C(=O)C1CC1 | 107.1
N[CH]C(=O)CC1CC1: N[CH-]C(=O)CC1CC1 | 112.0
[NH]CC(=O)C1CC1: [NH-]CC(=O)C1CC1 | 118.0
[NH]CC(=O)CC1CC1: [NH-]CC(=O)CC1CC1 | 122.6
N[CH]C(=O)CBr: N[CH-]C(=O)CBr | 149.1
NC(=O)[CH]S: NC(=O)[CH-]S | 155.4
NCC(=O)[CH]C1CC1: NCC(=O)[CH-]C1CC1 | 169.3
[NH]CC(=O)CBr: [NH-]CC(=O)CBr | 173.3
NCC(=O)[C]1CC1: NCC(=O)[C-]1CC1 | 178.4
NC(=O)[CH]OC(F)(F)F: NC(=O)[CH-]OC(F)(F)F | 185.8
N[CH]C(=O)Br: N[CH-]C(=O)Br | 187.6
NCC(=O)[CH]Br: NCC(=O)[CH-]Br | 214.9
NC(=O)C[S]: NC(=O)C[S-] | 251.0
[NH]C(=O)CS: [NH-]C(=O)CS | 312.0
[NH]C(=O)COC(F)(F)F: [NH-]C(=O)COC(F)(F)F | 324.8